# Bond dissociation enthalpies (calculated, isolated molecules, 298.15 K, some bonds left out, ±0.5 kcal/mol)

## N#CN1CCN(C2CC2)CC1

bond: radicals formed | bond dissociation enthalpy (kcal/mol)
- C-N: [C]#N + C1CN(C2CC2)CC[N]1 | 111.1
- C-H: N#CN1CCN(C2[CH]C2)CC1 + hydrogen atom ([H]) | 109.9
- C-H: N#CN1CCN([C]2CC2)CC1 + hydrogen atom ([H]) | 100.3
- C-H: N#CN1[CH]CN(C2CC2)CC1 + hydrogen atom ([H]) | 95.9
- C-H: N#CN1C[CH]N(C2CC2)CC1 + hydrogen atom ([H]) | 93.8
- C-N: N#CN1CC[N]CC1 + [CH]1CC1 | 92.6

## N#CN1CCN(C=O)CC1

- C-N: [C]#N + O=CN1CC[N]CC1 | 109.6
- C-H: N#CN1[CH]CN(C=O)CC1 + hydrogen atom ([H]) | 96.3
- C-H: N#CN1C[CH]N(C=O)CC1 + hydrogen atom ([H]) | 94.7
- C-H: N#CN1CCN([C]=O)CC1 + hydrogen atom ([H]) | 94.6
- C-N: N#CN1CC[N]CC1 + formyl radical ([CH]=O) | 93.5

## N#CN1CCN(CN)CC1

- C-N: [C]#N + NCN1CC[N]CC1 | 110.9
- N-H: N#CN1CCN(C[NH])CC1 + hydrogen atom ([H]) | 100.4
- C-H: N#CN1[CH]CN(CN)CC1 + hydrogen atom ([H]) | 95.8
- C-H: N#CN1C[CH]N(CN)CC1 + hydrogen atom ([H]) | 93.2
- C-H: N#CN1CCN([CH]N)CC1 + hydrogen atom ([H]) | 92.2
- C-N: [CH2]N1CCN(C#N)CC1 + amino radical ([NH2]) | 81.3
- C-N: N#CN1CC[N]CC1 + [CH2]N | 77.3

## N#CN1CCN(Cl)CC1

- C-N: [C]#N + ClN1CC[N]CC1 | 108.8
- C-H: N#CN1[CH]CN(Cl)CC1 + hydrogen atom ([H]) | 95.3
- Cl-N: N#CN1CC[N]CC1 + chlorine atom ([Cl]) | 57.1